Relaxed molecules: calculated positions (Å); atoms in no particular order

atom x y z
H1 -1.975 -2.826 0.246
O2 -2.191 -0.435 -1.584
C3 -3.931 -1.959 -0.034
H4 4.356 -0.219 1.141
C5 -1.718 -0.904 -0.570
H6 1.007 3.008 -0.538
C7 0.013 0.554 -0.298
H8 -4.433 -2.624 0.664
H9 3.322 3.761 -0.041
O10 -4.122 -2.506 -1.322
H11 2.031 -0.973 0.640
Cl12 5.566 2.327 0.920
N13 -0.389 -0.651 -0.163
C14 3.031 2.732 0.107
C15 3.614 0.474 0.775
C16 -2.461 -1.851 0.329
H17 -0.664 1.330 -0.667
H18 -3.725 -1.881 -1.936
C19 1.376 0.970 0.021
C20 1.738 2.303 -0.168
C21 3.955 1.810 0.577
H22 -4.401 -0.974 0.043
C23 2.323 0.057 0.496
H24 -2.326 -1.526 1.363

Bonds of each atom but hydrogen, with their lengths:
O2: C5 1.213
C3: H8 1.087, O10 1.412, C16 1.518, H22 1.094
C5: O2 1.213, N13 1.413, C16 1.502
C7: N13 1.277, H17 1.094, C19 1.460
O10: C3 1.412, H18 0.962
Cl12: C21 1.726
N13: C5 1.413, C7 1.277
C14: H9 1.080, C20 1.390, C21 1.387
C15: H4 1.079, C21 1.393, C23 1.385
C16: H1 1.093, C3 1.518, C5 1.502, H24 1.092
C19: C7 1.460, C20 1.394, C23 1.399
C20: H6 1.081, C14 1.390, C19 1.394
C21: Cl12 1.726, C14 1.387, C15 1.393
C23: H11 1.080, C15 1.385, C19 1.399

Double bonds: O2=C5, C7=N13
Aromatic bonds: C14:C20, C14:C21, C15:C21, C15:C23, C19:C20, C19:C23

SMILES: O=C(CCO)/N=C/c1ccc(Cl)cc1

Atoms in the order of the SMILES: O2, C5, C16, C3, O10, N13, C7, C19, C23, C15, C21, Cl12, C14, C20


atom x y z
F1 0.458 3.399 3.488
F2 0.050 -0.679 -4.177
F3 -2.023 0.016 -4.271
H4 0.405 -3.812 -0.359
H5 -0.756 0.945 -2.295
C6 0.825 2.120 3.648
C7 -0.766 0.023 0.940
F8 2.101 2.129 4.046
C9 -0.331 -2.220 -1.000
C10 -0.580 0.710 2.131
H11 0.994 -0.809 -1.847
H12 2.614 1.744 1.660
C13 0.259 -0.047 -0.003
C14 -1.153 -0.719 -3.532
C15 -1.018 -0.105 -2.164
H16 -1.988 -0.160 -1.673
O17 0.726 -2.926 -0.569
C18 1.667 1.267 1.454
H19 -1.497 -1.750 -3.528
H20 -1.710 -0.470 0.749
C21 0.047 -0.787 -1.308
F22 0.095 1.631 4.654
H23 2.277 0.516 -0.458
O24 -1.437 -2.685 -1.100
C25 0.638 1.332 2.386
H26 -1.373 0.756 2.863
C27 1.475 0.575 0.265

Bonds of each atom but hydrogen, with their lengths:
F1: C6 1.340
F2: C14 1.366
F3: C14 1.358
C6: F1 1.340, F8 1.337, F22 1.336, C25 1.500
C7: C10 1.387, C13 1.395, H20 1.082
F8: C6 1.337
C9: O17 1.342, C21 1.514, O24 1.204
C10: C7 1.387, C25 1.391, H26 1.080
C13: C7 1.395, C21 1.515, C27 1.392
C14: F2 1.366, F3 1.358, C15 1.506, H19 1.087
C15: H5 1.090, C14 1.506, H16 1.089, C21 1.527
O17: H4 0.965, C9 1.342
C18: H12 1.080, C25 1.390, C27 1.389
C21: C9 1.514, H11 1.090, C13 1.515, C15 1.527
F22: C6 1.336
O24: C9 1.204
C25: C6 1.500, C10 1.391, C18 1.390
C27: C13 1.392, C18 1.389, H23 1.081

Double bond: C9=O24
Aromatic bonds: C7:C10, C7:C13, C10:C25, C13:C27, C18:C25, C18:C27

SMILES: O=C(O)[C@@H](CC(F)F)c1ccc(C(F)(F)F)cc1

Atoms in the order of the SMILES: O24, C9, O17, C21, C15, C14, F2, F3, C13, C27, C18, C25, C6, F22, F1, F8, C10, C7


atom x y z
H1 -1.504 0.850 -0.519
H2 0.020 2.782 0.788
N3 1.460 -0.173 0.463
C4 -0.357 -1.015 -0.531
H5 1.688 2.586 0.248
H6 -0.671 -2.887 -2.503
O7 0.884 -1.313 -0.077
Si8 -1.366 -2.377 -1.311
C9 -0.608 0.301 -0.290
O10 1.270 2.122 2.225
H11 -2.655 -1.771 -1.686
C12 0.899 2.146 0.862
H13 1.935 1.437 2.330
C14 0.572 0.779 0.340
H15 -1.568 -3.465 -0.342

Bonds of each atom but hydrogen, with their lengths:
N3: O7 1.387, C14 1.308
C4: O7 1.355, Si8 1.866, C9 1.361
O7: N3 1.387, C4 1.355
Si8: C4 1.866, H6 1.471, H11 1.473, H15 1.471
C9: H1 1.075, C4 1.361, C14 1.420
O10: C12 1.413, H13 0.960
C12: H2 1.087, H5 1.092, O10 1.413, C14 1.499
C14: N3 1.308, C9 1.420, C12 1.499

Aromatic bonds: N3:O7, N3:C14, C4:O7, C4:C9, C9:C14

SMILES: OCc1cc([SiH3])on1

Atoms in the order of the SMILES: O10, C12, C14, C9, C4, Si8, O7, N3


atom x y z
H1 -3.925 -0.119 -0.433
C2 0.656 0.720 0.568
N3 -0.088 -0.321 0.006
H4 2.713 1.253 1.058
H5 0.174 1.088 1.469
H6 -1.715 -0.585 -2.129
C7 -1.488 -0.171 -0.064
C8 2.629 -0.801 0.627
C9 -2.187 -0.360 -1.183
C10 2.098 0.412 0.772
H11 2.028 -1.659 0.362
H12 -1.970 0.080 0.873
H13 0.321 -0.673 -0.849
O14 -3.545 -0.331 -1.289
H15 3.685 -0.958 0.789
Br16 0.614 2.424 -0.578

Bonds of each atom but hydrogen, with their lengths:
C2: N3 1.398, H5 1.086, C10 1.489, Br16 2.054
N3: C2 1.398, C7 1.410, H13 1.011
C7: N3 1.410, C9 1.333, H12 1.083
C8: C10 1.332, H11 1.081, H15 1.080
C9: H6 1.081, C7 1.333, O14 1.362
C10: C2 1.489, H4 1.080, C8 1.332
O14: H1 0.960, C9 1.362
Br16: C2 2.054

Double bonds: C7=C9, C8=C10

SMILES: C=C[C@@H](Br)N/C=C/O

Atoms in the order of the SMILES: C8, C10, C2, Br16, N3, C7, C9, O14


atom x y z
N1 -1.210 0.357 -0.669
C2 1.918 0.468 0.825
H3 -0.904 -1.073 0.822
O4 -1.093 0.489 -1.874
O5 -1.963 0.983 0.055
H6 2.817 0.926 1.159
H7 -0.136 -1.433 -0.758
C8 0.900 -0.046 0.448
C9 -0.330 -0.672 -0.007

Bonds of each atom but hydrogen, with their lengths:
N1: O4 1.218, O5 1.218, C9 1.507
C2: H6 1.063, C8 1.201
O4: N1 1.218
O5: N1 1.218
C8: C2 1.201, C9 1.453
C9: N1 1.507, H3 1.085, H7 1.087, C8 1.453

Double bond: N1=O4
Triple bond: C2#C8

SMILES: C#CC[N+](=O)[O-]

Atoms in the order of the SMILES: C2, C8, C9, N1, O4, O5


atom x y z
H1 -2.497 0.107 -0.968
C2 0.910 -1.039 -0.746
H3 0.437 -2.396 0.808
H4 2.299 -1.801 2.312
H5 -1.971 3.069 -1.559
C6 0.066 -0.435 1.507
C7 -0.551 0.631 0.994
H8 0.372 0.221 -2.328
H9 -3.523 2.121 -1.890
H10 -0.001 -0.620 2.574
C11 0.887 -1.401 0.709
C12 0.297 0.024 -1.265
H13 2.803 -0.523 1.199
C14 -1.942 1.038 -1.008
C15 2.311 -1.493 1.266
H16 1.485 -1.689 -1.396
H17 -0.117 1.993 -0.579
C18 -0.537 0.986 -0.466
C19 -2.510 2.133 -1.513
H20 -1.117 1.288 1.642
H21 2.900 -2.217 0.703

Bonds of each atom but hydrogen, with their lengths:
C2: C11 1.500, C12 1.332, H16 1.084
C6: C7 1.334, H10 1.085, C11 1.498
C7: C6 1.334, C18 1.503, H20 1.083
C11: C2 1.500, H3 1.097, C6 1.498, C15 1.532
C12: C2 1.332, H8 1.084, C18 1.503
C14: H1 1.085, C18 1.507, C19 1.333
C15: H4 1.090, C11 1.532, H13 1.090, H21 1.090
C18: C7 1.503, C12 1.503, C14 1.507, H17 1.097
C19: H5 1.081, H9 1.081, C14 1.333

Double bonds: C2=C12, C6=C7, C14=C19

SMILES: C=C[C@H]1C=C[C@H](C)C=C1

Atoms in the order of the SMILES: C19, C14, C18, C7, C6, C11, C15, C2, C12